Geometry, computed (isolated molecules, Å, at the energy minimum)

21
C8H10F2S
C 0.0674 -2.3894 -1.4286
S -0.4150 -1.0450 0.8784
C -2.0596 1.6841 2.6800
H 0.7680 -0.4229 -1.1408
H 0.4495 2.4450 -0.9714
H -2.3569 1.8867 3.6981
F 1.5886 -3.5674 -2.7617
H -1.1466 1.1758 0.2901
H 2.2046 2.5582 -0.4003
C 0.9278 1.3535 0.7651
C 0.6925 -2.5400 -2.7633
H 1.6982 1.0696 1.4734
H -2.7342 1.9913 1.8920
H 1.2093 -1.6422 -3.1005
H -0.4854 -3.2407 -1.0530
C -0.4320 0.7871 1.0156
C -0.9047 1.0822 2.4069
F -0.2472 -2.8630 -3.6964
H -0.2421 0.7767 3.2090
C 1.2116 2.1580 -0.2583
C 0.2063 -1.2575 -0.7344

Structure: C=CC(C=C)S/C=C/C(F)F

21
C8H10F2S
S 0.4157 -0.9373 0.2855
H -0.5179 -1.5519 -4.1761
C -0.1758 0.0932 -1.1182
F 1.7649 -1.7304 3.7898
H -1.3310 2.5438 -0.7667
C 2.1690 -0.7648 2.9153
H 0.9157 0.9423 3.4624
C -1.6059 0.4599 -0.9156
F 3.2298 -0.1405 3.4964
H -1.8201 -0.6423 -3.2330
H -2.3089 -0.3642 -0.8822
C 0.1022 -0.7046 -2.3598
C 1.0837 0.2195 2.6756
H 2.5165 -1.2575 2.0088
C 0.3293 0.2406 1.5726
H 1.1221 -1.0556 -2.4662
H 0.4457 0.9910 -1.1239
H -3.0682 1.9397 -0.5799
C -2.0244 1.7130 -0.7413
H -0.4459 0.9891 1.4581
C -0.7968 -0.9829 -3.3016

Structure: C=CC(C=C)S/C=C\C(F)F